Bond strengths (calculated, gas phase, 298.15 K, some bonds left out, from a machine-learned potential, ±1.9 kJ/mol)

CC(=O)NC1CC1=O:

bond,radicals formed,bond dissociation enthalpy (kJ/mol)
C-C,[CH3] + O=[C]NC1CC1=O,372
C-N,C[C]=O + [NH]C1CC1=O,371
C-H,[CH2]C(=O)NC1CC1=O + [H],412
C-H,CC(=O)N[C]1CC1=O + [H],369

CC(C)C1CC1=O:

bond,radicals formed,bond dissociation enthalpy (kJ/mol)
C-C,[CH3] + C[CH]C1CC1=O,361
C-H,[CH2]C(C)C1CC1=O + [H],427
C-H,C[C](C)C1CC1=O + [H],398
C-H,CC(C)[C]1CC1=O + [H],405